**Enthalpies of isomers (calculated, isolated molecules, 298.15 K, ±1.3 kJ/mol)**

C15H20N4O3

isomer	ΔH relative to the lowest isomer listed (kJ/mol)
CC(=O)N[C@H]1CC[C@H]2CC[C@@H](OC(=O)c3ncnc(C)n3)[C@H]21	0
CC(=O)N[C@H]1CC[C@@H]2CC[C@H](OC(=O)c3ncnc(C)n3)[C@H]21	45
CC(=O)N[C@H]1CC[C@H]2CC[C@@H](OC(=O)c3ncnc(C)n3)[C@@H]21	37
CC(=O)N[C@H]1CC[C@H]2CC[C@H](OC(=O)c3ncnc(C)n3)[C@@H]21	40

C10H8F4O

isomer	ΔH relative to the lowest isomer listed (kJ/mol)
O/C(=C/c1ccc(F)cc1)CC(F)(F)F	7
O/C(=C\c1ccc(F)cc1)CC(F)(F)F	0

C14H20NO4PS2

isomer	ΔH relative to the lowest isomer listed (kJ/mol)
C#C[C@H]1CCCc2nscc2[C@@H](S(=O)(=O)CCOP(C)C)O1	0
C#C[C@H]1CCCc2nscc2[C@H](S(=O)(=O)CCOP(C)C)O1	2